Calculated positions (Å), relaxed molecules. Atoms in the order of the SMILES, hydrogens last

## C#CCC(=O)OC=C

atom x y z
C1 0.12 2.74 -2.65
C2 -0.08 2.16 -1.62
C3 -0.32 1.47 -0.36
C4 0.13 0.02 -0.38
O5 0.63 -0.56 -1.29
O6 -0.14 -0.52 0.84
C7 0.21 -1.85 1.02
C8 -0.03 -2.44 2.18
H9 0.30 3.24 -3.57
H10 -1.39 1.48 -0.11
H11 0.19 1.96 0.46
H12 0.66 -2.32 0.16
H13 0.24 -3.47 2.32
H14 -0.49 -1.90 3.00

Bonds of each atom but hydrogen, with their lengths:
C1: C2 1.20, H9 1.06
C2: C1 1.20, C3 1.46
C3: C2 1.46, C4 1.52, H10 1.10, H11 1.08
C4: C3 1.52, O5 1.19, O6 1.36
O5: C4 1.19
O6: C4 1.36, C7 1.39
C7: O6 1.39, C8 1.32, H12 1.08
C8: C7 1.32, H13 1.07, H14 1.08

Double bonds: C4=O5, C7=C8
Triple bond: C1#C2

## O=C=C(CCC(=O)O)[C@H]1CO1

atom x y z
O1 -2.06 -0.32 2.15
C2 -1.16 0.10 1.55
C3 -0.12 0.58 0.91
C4 -0.27 1.38 -0.36
C5 -0.05 0.54 -1.61
C6 -1.18 -0.44 -1.81
O7 -2.21 -0.46 -1.19
O8 -0.92 -1.30 -2.81
C9 1.23 0.23 1.40
C10 1.52 -1.02 2.10
O11 1.91 -0.86 0.73
H12 0.47 2.19 -0.34
H13 -1.25 1.85 -0.40
H14 0.88 -0.03 -1.55
H15 0.00 1.16 -2.50
H16 -1.70 -1.88 -2.88
H17 1.89 1.07 1.57
H18 0.71 -1.73 2.26
H19 2.33 -1.06 2.81

Bonds of each atom but hydrogen, with their lengths:
O1: C2 1.16
C2: O1 1.16, C3 1.31
C3: C2 1.31, C4 1.51, C9 1.48
C4: C3 1.51, C5 1.52, H12 1.10, H13 1.09
C5: C4 1.52, C6 1.51, H14 1.09, H15 1.09
C6: C5 1.51, O7 1.20, O8 1.34
O7: C6 1.20
O8: C6 1.34, H16 0.97
C9: C3 1.48, C10 1.46, O11 1.45, H17 1.08
C10: C9 1.46, O11 1.43, H18 1.09, H19 1.08
O11: C9 1.45, C10 1.43

Double bonds: O1=C2, C2=C3, C6=O7

## C=C[C@H](C=O)CB(O)O

atom x y z
C1 -0.90 -2.13 0.45
C2 -0.73 -1.19 -0.47
C3 -0.85 0.28 -0.21
C4 -1.81 0.91 -1.19
O5 -2.73 1.63 -0.89
C6 0.52 0.98 -0.36
B7 1.54 0.56 0.76
O8 2.89 0.44 0.55
O9 1.07 0.34 2.02
H10 -0.78 -3.18 0.21
H11 -1.15 -1.88 1.47
H12 -0.47 -1.47 -1.49
H13 -1.24 0.46 0.80
H14 -1.60 0.69 -2.26
H15 0.38 2.06 -0.30
H16 0.92 0.78 -1.36
H17 3.15 0.60 -0.35
H18 1.78 0.12 2.63

Bonds of each atom but hydrogen, with their lengths:
C1: C2 1.33, H10 1.08, H11 1.08
C2: C1 1.33, C3 1.50, H12 1.09
C3: C2 1.50, C4 1.51, C6 1.55, H13 1.10
C4: C3 1.51, O5 1.21, H14 1.11
O5: C4 1.21
C6: C3 1.55, B7 1.57, H15 1.09, H16 1.10
B7: C6 1.57, O8 1.37, O9 1.36
O8: B7 1.37, H17 0.95
O9: B7 1.36, H18 0.96

Double bonds: C1=C2, C4=O5

C3 [C@H]: H13, C4, C6 anticlockwise seen from C2

## NC(=O)C[C@H](O)[C@H](O)c1ccc(Cl)cc1

atom x y z
N1 -1.31 -3.22 1.29
C2 -1.24 -2.00 1.86
O3 -1.35 -1.84 3.07
C4 -1.05 -0.84 0.91
C5 -0.29 0.31 1.57
O6 -0.99 0.80 2.69
C7 -0.15 1.52 0.63
O8 -1.42 2.05 0.34
C9 0.56 1.16 -0.65
C10 -0.13 1.06 -1.85
C11 0.53 0.68 -3.01
C12 1.89 0.41 -2.97
Cl13 2.72 -0.06 -4.41
C14 2.60 0.51 -1.78
C15 1.93 0.90 -0.62
H16 -1.51 -4.01 1.87
H17 -1.24 -3.34 0.30
H18 -2.03 -0.48 0.60
H19 -0.52 -1.17 0.01
H20 0.71 -0.03 1.85
H21 -1.23 0.02 3.21
H22 0.45 2.26 1.18
H23 -1.88 2.10 1.19
H24 -1.19 1.29 -1.87
H25 0.00 0.61 -3.95
H26 3.66 0.31 -1.76
H27 2.48 0.99 0.30

Bonds of each atom but hydrogen, with their lengths:
N1: C2 1.35, H16 1.00, H17 1.00
C2: N1 1.35, O3 1.23, C4 1.51
O3: C2 1.23
C4: C2 1.51, C5 1.53, H18 1.09, H19 1.10
C5: C4 1.53, O6 1.41, C7 1.54, H20 1.09
O6: C5 1.41, H21 0.97
C7: C5 1.54, O8 1.41, C9 1.51, H22 1.10
O8: C7 1.41, H23 0.97
C9: C7 1.51, C10 1.39, C15 1.39
C10: C9 1.39, C11 1.39, H24 1.08
C11: C10 1.39, C12 1.39, H25 1.08
C12: C11 1.39, Cl13 1.73, C14 1.39
Cl13: C12 1.73
C14: C12 1.39, C15 1.40, H26 1.08
C15: C9 1.39, C14 1.40, H27 1.08

Double bond: C2=O3
Aromatic bonds: C9:C10, C9:C15, C10:C11, C11:C12, C12:C14, C14:C15

C5 [C@H]: H20, O6, C7 anticlockwise seen from C4
C7 [C@H]: H22, O8, C9 anticlockwise seen from C5

## CC(C)CN(C)C(=O)CC(F)(F)F

atom x y z
C1 2.87 -1.72 0.04
C2 1.59 -0.98 0.41
C3 0.41 -1.94 0.50
C4 1.35 0.12 -0.62
N5 0.14 0.90 -0.37
C6 0.19 1.76 0.79
C7 -0.95 0.65 -1.13
O8 -0.95 -0.16 -2.05
C9 -2.23 1.43 -0.85
C10 -3.10 0.76 0.18
F11 -2.51 0.71 1.39
F12 -3.41 -0.49 -0.15
F13 -4.25 1.43 0.34
H14 3.11 -2.48 0.78
H15 3.72 -1.04 -0.04
H16 2.75 -2.22 -0.93
H17 1.75 -0.51 1.39
H18 0.21 -2.39 -0.47
H19 0.62 -2.73 1.22
H20 -0.50 -1.42 0.82
H21 2.19 0.81 -0.63
H22 1.25 -0.32 -1.61
H23 -0.62 2.49 0.78
H24 0.12 1.19 1.72
H25 1.13 2.30 0.79
H26 -2.79 1.43 -1.78
H27 -2.07 2.45 -0.53

Bonds of each atom but hydrogen, with their lengths:
C1: C2 1.52, H14 1.09, H15 1.09, H16 1.10
C2: C1 1.52, C3 1.52, C4 1.53, H17 1.10
C3: C2 1.52, H18 1.09, H19 1.09, H20 1.10
C4: C2 1.53, N5 1.46, H21 1.09, H22 1.09
N5: C4 1.46, C6 1.44, C7 1.35
C6: N5 1.44, H23 1.09, H24 1.09, H25 1.08
C7: N5 1.35, O8 1.23, C9 1.52
O8: C7 1.23
C9: C7 1.52, C10 1.51, H26 1.09, H27 1.08
C10: C9 1.51, F11 1.35, F12 1.33, F13 1.34
F11: C10 1.35
F12: C10 1.33
F13: C10 1.34

Double bond: C7=O8

## C=C[C@H](CCO)C[C@H](O)C=C

atom x y z
C1 -1.57 -1.54 1.58
C2 -1.50 -0.60 0.64
C3 -0.36 0.36 0.46
C4 -0.85 1.81 0.48
C5 -1.46 2.21 1.81
O6 -1.82 3.58 1.85
C7 0.37 0.07 -0.86
C8 1.09 -1.28 -0.86
O9 2.06 -1.34 0.17
C10 1.67 -1.56 -2.22
C11 2.93 -1.92 -2.45
H12 -0.77 -1.66 2.30
H13 -2.41 -2.21 1.65
H14 -2.32 -0.51 -0.08
H15 0.34 0.21 1.28
H16 -0.02 2.48 0.26
H17 -1.60 1.95 -0.32
H18 -0.72 2.08 2.60
H19 -2.32 1.57 2.05
H20 -2.53 3.72 1.22
H21 -0.34 0.10 -1.69
H22 1.11 0.86 -1.04
H23 0.37 -2.06 -0.61
H24 2.75 -0.71 -0.04
H25 0.98 -1.46 -3.05
H26 3.28 -2.10 -3.46
H27 3.63 -2.06 -1.65

Bonds of each atom but hydrogen, with their lengths:
C1: C2 1.33, H12 1.08, H13 1.08
C2: C1 1.33, C3 1.50, H14 1.09
C3: C2 1.50, C4 1.53, C7 1.54, H15 1.09
C4: C3 1.53, C5 1.52, H16 1.09, H17 1.11
C5: C4 1.52, O6 1.42, H18 1.09, H19 1.10
O6: C5 1.42, H20 0.96
C7: C3 1.54, C8 1.53, H21 1.09, H22 1.10
C8: C7 1.53, O9 1.42, C10 1.50, H23 1.09
O9: C8 1.42, H24 0.96
C10: C8 1.50, C11 1.33, H25 1.08
C11: C10 1.33, H26 1.08, H27 1.07

Double bonds: C1=C2, C10=C11

C3 [C@H]: H15, C4, C7 anticlockwise seen from C2
C8 [C@H]: H23, O9, C10 anticlockwise seen from C7